Computed enthalpies of isomers (isolated molecules, 298.15 K):

C6H6N2O (±1.7 kJ/mol)

| isomer | ΔH relative to the lowest isomer listed (kJ/mol) |
| --- | --- |
| Nc1cnccc1C=O | 0.0 |
| C=C(C#N)/C=C/C(N)=O | 47.5 |
| N#Cc1ccc(CN)o1 | 88.6 |
| N#CC/C=C/OCC#N | 158.5 |

C8H14N2O4 (±3 kJ/mol)

| isomer | ΔH relative to the lowest isomer listed (kJ/mol) |
| --- | --- |
| CC(=O)NC[C@@H](C(C)=O)C(=O)NCO | 0.0 |
| COC(=O)[C@@H]1C[C@](N)(C(=O)O)CCN1 | 38.8 |
| COC(=O)C/C(=N\CNC(C)=O)OC | 93.0 |

C11H19F3N2O5 (±1.3 kJ/mol)

| isomer | ΔH relative to the lowest isomer listed (kJ/mol) |
| --- | --- |
| OCC[C@@H]1C[C@@H](OC(F)(F)F)C[C@H](NO/C=N\O)CCO1 | 0.0 |
| OCC[C@@H]1C[C@@H](OC(F)(F)F)C[C@H](NO/C=N/O)CCO1 | 3.8 |
| OCC[C@@H]1C[C@@H](OC(F)(F)F)C[C@@H](NO/C=N/O)CCO1 | 7.4 |
| OCC[C@@H]1C[C@@H](OC(F)(F)F)C[C@@H](NO/C=N\O)CCO1 | 8.4 |

C9H13BN6O4 (±1.3 kJ/mol)

| isomer | ΔH relative to the lowest isomer listed (kJ/mol) |
| --- | --- |
| C[C@@H](c1cc[nH]n1)[C@H](Cn1cnc([N+](=O)[O-])n1)B(O)O | 0.0 |
| C[C@@H](c1cc[nH]n1)[C@@H](Cn1cnc([N+](=O)[O-])n1)B(O)O | 13.8 |